Bond lengths and angles (computed, gas phase, atoms numbered as in the SMILES, hydrogens last)

FC(F)(F)[C@@H]1O[C@H]1c1ccc(Cl)cc1:

bond,length (Å)
F1-C2,1.331
C2-F3,1.334
C2-F4,1.338
C2-C5,1.503
C5-O6,1.412
O6-C7,1.434
C7-C8,1.483
C8:C9,1.392
C9:C10,1.390
C10:C11,1.388
C11-Cl12,1.729
C11:C13,1.390
C13:C14,1.388
C7-C5,1.466
C14:C8,1.393
C5-H15,1.084
C7-H16,1.084
C9-H17,1.082
C10-H18,1.080
C13-H19,1.080
C14-H20,1.081

angle,value (degrees)
F1-C2-F3,107.8
F1-C2-F4,108.0
F1-C2-C5,112.4
F3-C2-F4,107.6
F3-C2-C5,111.1
F4-C2-C5,109.8
C2-C5-O6,115.5
C2-C5-C7,120.9
O6-C5-C7,59.7
C5-O6-C7,62.0
O6-C7-C8,117.1
O6-C7-C5,58.3
C8-C7-C5,121.0
C7-C8-C9,119.5

FC(F)(F)[C@@H]1O[C@@H]1c1ccccc1:

bond,length (Å)
F1-C2,1.339
C2-F3,1.339
C2-F4,1.324
C2-C5,1.505
C5-O6,1.414
O6-C7,1.431
C7-C8,1.488
C8:C9,1.391
C9:C10,1.390
C10:C11,1.390
C11:C12,1.391
C12:C13,1.389
C7-C5,1.468
C13:C8,1.393
C5-H14,1.084
C7-H15,1.086
C9-H16,1.080
C10-H17,1.081
C11-H18,1.081
C12-H19,1.081
C13-H20,1.083

angle,value (degrees)
F1-C2-F3,107.2
F1-C2-F4,107.6
F1-C2-C5,110.1
F3-C2-F4,108.3
F3-C2-C5,109.4
F4-C2-C5,113.9
C2-C5-O6,117.3
C2-C5-C7,123.5
O6-C5-C7,59.5
C5-O6-C7,62.1
O6-C7-C8,118.1
O6-C7-C5,58.4
C8-C7-C5,125.4
C7-C8-C9,121.0

FC(F)(F)[C@@H]1O[C@H]1c1ccccc1:

bond,length (Å)
F1-C2,1.335
C2-F3,1.331
C2-F4,1.338
C2-C5,1.502
C5-O6,1.412
O6-C7,1.435
C7-C8,1.483
C8:C9,1.392
C9:C10,1.390
C10:C11,1.390
C11:C12,1.392
C12:C13,1.389
C7-C5,1.466
C13:C8,1.393
C5-H14,1.084
C7-H15,1.083
C9-H16,1.082
C10-H17,1.081
C11-H18,1.081
C12-H19,1.081
C13-H20,1.081

angle,value (degrees)
F1-C2-F3,107.7
F1-C2-F4,107.5
F1-C2-C5,111.1
F3-C2-F4,108.0
F3-C2-C5,112.4
F4-C2-C5,109.9
C2-C5-O6,115.4
C2-C5-C7,120.9
O6-C5-C7,59.8
C5-O6-C7,62.0
O6-C7-C8,117.3
O6-C7-C5,58.3
C8-C7-C5,121.1
C7-C8-C9,119.3

FC(F)(F)[C@@H]1O[C@H]1c1ccco1:

bond,length (Å)
F1-C2,1.334
C2-F3,1.338
C2-F4,1.331
C2-C5,1.503
C5-O6,1.413
O6-C7,1.442
C7-C8,1.462
C8:C9,1.357
C9:C10,1.431
C10:C11,1.354
C11:O12,1.359
C7-C5,1.462
O12:C8,1.360
C5-H13,1.083
C7-H14,1.082
C9-H15,1.076
C10-H16,1.075
C11-H17,1.074

angle,value (degrees)
F1-C2-F3,107.6
F1-C2-F4,107.7
F1-C2-C5,111.1
F3-C2-F4,108.0
F3-C2-C5,109.9
F4-C2-C5,112.4
C2-C5-O6,115.5
C2-C5-C7,120.3
O6-C5-C7,60.2
C5-O6-C7,61.6
O6-C7-C8,117.4
O6-C7-C5,58.2
C8-C7-C5,121.4
C7-C8-C9,131.8